Bond strengths (calculated, gas phase, 298.15 K, ±0.5 kcal/mol)

COC(=O)N1CCC(Cl)CC1=O

| bond | radicals formed | bond dissociation enthalpy (kcal/mol) |
| --- | --- | --- |
| C-Cl | COC(=O)N1CC[CH]CC1=O + chlorine atom ([Cl]) | 83.0 |
| C-O | methyl radical ([CH3]) + [O]C(=O)N1CCC(Cl)CC1=O | 83.0 |
| C-H | COC(=O)N1CCC(Cl)[CH]C1=O + hydrogen atom ([H]) | 93.3 |
| C-H | COC(=O)N1[CH]CC(Cl)CC1=O + hydrogen atom ([H]) | 94.6 |
| C-O | methoxy radical (C[O]) + O=[C]N1CCC(Cl)CC1=O | 96.2 |
| C-H | COC(=O)N1CC[C](Cl)CC1=O + hydrogen atom ([H]) | 96.6 |
| C-N | CO[C]=O + O=C1CC(Cl)CC[N]1 | 97.5 |
| C-H | COC(=O)N1C[CH]C(Cl)CC1=O + hydrogen atom ([H]) | 99.0 |
| C-H | [CH2]OC(=O)N1CCC(Cl)CC1=O + hydrogen atom ([H]) | 99.8 |

COC(=O)N1CCC(F)CC1=O

| bond | radicals formed | bond dissociation enthalpy (kcal/mol) |
| --- | --- | --- |
| C-O | methyl radical ([CH3]) + [O]C(=O)N1CCC(F)CC1=O | 82.9 |
| C-H | COC(=O)N1[CH]CC(F)CC1=O + hydrogen atom ([H]) | 95.2 |
| C-H | COC(=O)N1CCC(F)[CH]C1=O + hydrogen atom ([H]) | 95.3 |
| C-O | methoxy radical (C[O]) + O=[C]N1CCC(F)CC1=O | 96.2 |
| C-N | CO[C]=O + O=C1CC(F)CC[N]1 | 97.4 |
| C-H | COC(=O)N1CC[C](F)CC1=O + hydrogen atom ([H]) | 99.4 |
| C-H | [CH2]OC(=O)N1CCC(F)CC1=O + hydrogen atom ([H]) | 99.7 |
| C-H | COC(=O)N1C[CH]C(F)CC1=O + hydrogen atom ([H]) | 100.8 |
| C-F | COC(=O)N1CC[CH]CC1=O + fluorine atom ([F]) | 112.8 |

COC(=O)N1CCC(N)CC1=O

| bond | radicals formed | bond dissociation enthalpy (kcal/mol) |
| --- | --- | --- |
| C-O | methyl radical ([CH3]) + NC1CCN(C([O])=O)C(=O)C1 | 82.5 |
| C-N | COC(=O)N1CC[CH]CC1=O + amino radical ([NH2]) | 85.4 |
| C-H | COC(=O)N1CC[C](N)CC1=O + hydrogen atom ([H]) | 91.4 |
| C-H | COC(=O)N1CCC(N)[CH]C1=O + hydrogen atom ([H]) | 93.9 |
| C-H | COC(=O)N1[CH]CC(N)CC1=O + hydrogen atom ([H]) | 94.5 |
| C-O | methoxy radical (C[O]) + NC1CCN([C]=O)C(=O)C1 | 96.0 |
| C-N | CO[C]=O + NC1CC[N]C(=O)C1 | 97.1 |
| C-H | COC(=O)N1C[CH]C(N)CC1=O + hydrogen atom ([H]) | 100.1 |
| C-H | [CH2]OC(=O)N1CCC(N)CC1=O + hydrogen atom ([H]) | 100.1 |
| N-H | COC(=O)N1CCC([NH])CC1=O + hydrogen atom ([H]) | 101.3 |